Computed reaction thermochemistry (isolated molecules, 298.15 K, from a machine-learned potential, ±3 kJ/mol)

reaction: type, heat of reaction (kJ/mol)
CS(=O)C1CCCCC1[N+](=O)[O-] + O (water) = CSC1CCCCC1[N+](=O)[O-] + OO (hydrogen peroxide): reverse of the oxidation of the sulfur atom with hydrogen peroxide, 215
CSC1CCCCC1N + 2 O (water) = CSC1CCCCC1[N+](=O)[O-] + 3 [H][H] (hydrogen): reverse of the reduction of the nitro group with hydrogen, 434
CSC1(Cl)CCCCC1[N+](=O)[O-] + Cl (hydrogen chloride) = CSC1CCCCC1[N+](=O)[O-] + ClCl (chlorine): reverse of the chlorination of a saturated carbon, 118
CSC1C(Cl)CCCC1[N+](=O)[O-] + Cl (hydrogen chloride) = CSC1CCCCC1[N+](=O)[O-] + ClCl (chlorine): reverse of the chlorination of a saturated carbon, 126
ClC1CCCC(C2CC2)C1Cl + Cl (hydrogen chloride) = ClC1CCCCC1C1CC1 + ClCl (chlorine): reverse of the chlorination of a saturated carbon, 130
CC(C)C1CCCCC1Cl = ClC1CCCCC1C1CC1 + [H][H] (hydrogen): reverse of the opening of the three-membered ring with hydrogen, 151
OC1CCCCC1C1CC1 + Cl (hydrogen chloride) = ClC1CCCCC1C1CC1 + O (water): reverse of the exchange of chlorine for hydroxyl, -20
CCCC1CCCCC1Cl = ClC1CCCCC1C1CC1 + [H][H] (hydrogen): reverse of the opening of the three-membered ring with hydrogen, 149
C1=C(C2CC2)CCCC1 + Cl (hydrogen chloride) = ClC1CCCCC1C1CC1: reverse of the loss of hydrogen chloride, -63
C1=CC(C2CC2)CCC1 + Cl (hydrogen chloride) = ClC1CCCCC1C1CC1: reverse of the loss of hydrogen chloride, -69
ClC1(Cl)CCCCC1C1CC1 + Cl (hydrogen chloride) = ClC1CCCCC1C1CC1 + ClCl (chlorine): reverse of the chlorination of a saturated carbon, 120
OC1CCCCC1c1ccccc1 + Cl (hydrogen chloride) = ClC1CCCCC1c1ccccc1 + O (water): reverse of the exchange of chlorine for hydroxyl, -17
O=[N+]([O-])c1ccccc1C1CCCCC1Cl + O (water) = ClC1CCCCC1c1ccccc1 + O[N+](=O)[O-] (nitric acid): reverse of the nitration of the aromatic ring with nitric acid, 117
C1=C(c2ccccc2)CCCC1 + Cl (hydrogen chloride) = ClC1CCCCC1c1ccccc1: reverse of the loss of hydrogen chloride, -56
O=[N+]([O-])c1cccc(C2CCCCC2Cl)c1 + O (water) = ClC1CCCCC1c1ccccc1 + O[N+](=O)[O-] (nitric acid): reverse of the nitration of the aromatic ring with nitric acid, 131
ClC1CCC(c2ccccc2)C(Cl)C1 + Cl (hydrogen chloride) = ClC1CCCCC1c1ccccc1 + ClCl (chlorine): reverse of the chlorination of a saturated carbon, 130
ClC1CCCCC1(Cl)c1ccccc1 + Cl (hydrogen chloride) = ClC1CCCCC1c1ccccc1 + ClCl (chlorine): reverse of the chlorination of a saturated carbon, 118
Clc1ccc(C2CCCCC2Cl)cc1 + Cl (hydrogen chloride) = ClC1CCCCC1c1ccccc1 + ClCl (chlorine): reverse of the chlorination of the aromatic ring, 120
Clc1ccccc1C1CCCCC1Cl + Cl (hydrogen chloride) = ClC1CCCCC1c1ccccc1 + ClCl (chlorine): reverse of the chlorination of the aromatic ring, 123
FC(F)(F)C1CCCCC1(Cl)C(F)(F)F + Cl (hydrogen chloride) = FC(F)(F)C1CCCCC1C(F)(F)F + ClCl (chlorine): reverse of the chlorination of a saturated carbon, 99
CC1CCCCC1C(F)(F)F + FC(F)F (fluoroform) = FC(F)(F)C1CCCCC1C(F)(F)F + C (methane): reverse of the exchange of groups with methane, -24
FC(F)(F)C1CCC(Cl)CC1C(F)(F)F + Cl (hydrogen chloride) = FC(F)(F)C1CCCCC1C(F)(F)F + ClCl (chlorine): reverse of the chlorination of a saturated carbon, 128
FC1=CCCCC1 + Br (hydrogen bromide) = FC1CCCCC1Br: reverse of the loss of hydrogen bromide, -70
NC1CCCCC1F + Br (hydrogen bromide) = FC1CCCCC1Br + N (ammonia): reverse of the exchange of bromine for amino, -14
FC1C=CCCC1 + Br (hydrogen bromide) = FC1CCCCC1Br: reverse of the loss of hydrogen bromide, -75
FC1CCCC(Cl)C1Br + Cl (hydrogen chloride) = FC1CCCCC1Br + ClCl (chlorine): reverse of the chlorination of a saturated carbon, 122
FC1CC(Cl)CCC1Br + Cl (hydrogen chloride) = FC1CCCCC1Br + ClCl (chlorine): reverse of the chlorination of a saturated carbon, 127
FC1CCCCC1Cl + Br (hydrogen bromide) = FC1CCCCC1Br + Cl (hydrogen chloride): reverse of the exchange of bromine for chlorine, -10
FC1CC(Cl)CCC1C(F)(F)F + Cl (hydrogen chloride) = FC1CCCCC1C(F)(F)F + ClCl (chlorine): reverse of the chlorination of a saturated carbon, 127
CC1CCCCC1F + FC(F)F (fluoroform) = FC1CCCCC1C(F)(F)F + C (methane): reverse of the exchange of groups with methane, -28
FC1CCCCC1(Cl)C(F)(F)F + Cl (hydrogen chloride) = FC1CCCCC1C(F)(F)F + ClCl (chlorine): reverse of the chlorination of a saturated carbon, 109
O=[N+]([O-])c1ccccc1CC1CCCCC1F + O (water) = FC1CCCCC1Cc1ccccc1 + O[N+](=O)[O-] (nitric acid): reverse of the nitration of the aromatic ring with nitric acid, 118
FC1CCCCC1Cc1cccc(Cl)c1 + Cl (hydrogen chloride) = FC1CCCCC1Cc1ccccc1 + ClCl (chlorine): reverse of the chlorination of the aromatic ring, 122
FC1CCCCC1C(Cl)c1ccccc1 + Cl (hydrogen chloride) = FC1CCCCC1Cc1ccccc1 + ClCl (chlorine): reverse of the chlorination of a saturated carbon, 123
FC1CCCCC1Cc1ccccc1Cl + Cl (hydrogen chloride) = FC1CCCCC1Cc1ccccc1 + ClCl (chlorine): reverse of the chlorination of the aromatic ring, 125
O=[N+]([O-])c1cccc(CC2CCCCC2F)c1 + O (water) = FC1CCCCC1Cc1ccccc1 + O[N+](=O)[O-] (nitric acid): reverse of the nitration of the aromatic ring with nitric acid, 130
CC1CCCCC1F + Cc1ccccc1 (toluene) = FC1CCCCC1Cc1ccccc1 + C (methane): reverse of the exchange of groups with methane, -14
FC1C(Cl)CCCC1Cc1ccccc1 + Cl (hydrogen chloride) = FC1CCCCC1Cc1ccccc1 + ClCl (chlorine): reverse of the chlorination of a saturated carbon, 127
OC1CCCCC1F + Cl (hydrogen chloride) = FC1CCCCC1Cl + O (water): reverse of the exchange of chlorine for hydroxyl, -13
FC1CCC(Cl)CC1Cl + Cl (hydrogen chloride) = FC1CCCCC1Cl + ClCl (chlorine): reverse of the chlorination of a saturated carbon, 131
FC1CCCC(Cl)C1Cl + Cl (hydrogen chloride) = FC1CCCCC1Cl + ClCl (chlorine): reverse of the chlorination of a saturated carbon, 123
FC1C=CCCC1 + Cl (hydrogen chloride) = FC1CCCCC1Cl: reverse of the loss of hydrogen chloride, -66
FC1=CCCCC1 + Cl (hydrogen chloride) = FC1CCCCC1Cl: reverse of the loss of hydrogen chloride, -61